**Geometry (calculated, gas phase, Å, at the energy minimum)**

CN(C)[C@@]1(CCO)C[C@@H]2C[C@H](CNc3nnsn3)C[C@@H]21, C13H23N5OS:

Rotational constants (GHz): 0.519, 0.184, 0.148

43
CN(C)[C@@]1(CCO)C[C@@H]2C[C@H](CNc3nnsn3)C[C@@H]21 C13H23N5OS
C 1.2206 1.8884 1.1982
C 0.7303 -0.3701 0.2691
H -0.9119 -1.4297 -1.7499
C -0.4841 -1.0706 0.9594
H 1.1772 -2.1505 2.9886
H -1.1134 0.7493 2.0572
S -0.9227 2.0042 -5.1057
H 2.2017 3.0406 -2.7739
O -1.5855 -3.2189 -0.9544
H -0.8644 -3.3160 -0.3144
H 1.9439 -2.2632 1.3929
H 2.4355 1.5763 -0.5513
N 1.2768 3.2204 -2.4211
N -0.1590 -2.4661 1.3459
H -1.3417 -2.4550 3.1276
C -0.3602 -0.0364 2.1236
H 0.3298 2.4733 1.4457
C 1.1160 3.2100 -0.9736
H 0.6460 0.3992 -1.7875
N 0.5271 2.3648 -4.4819
N -1.8104 2.3726 -3.7661
H 0.0940 3.5153 -0.7543
H -2.1244 -3.1549 1.6911
H -0.5561 1.1008 -0.7152
C -1.7303 -1.8226 -1.1354
C 1.1318 -2.6393 2.0058
C 1.0173 0.4169 1.5809
N -1.0218 2.7837 -2.8263
C 1.4018 1.8645 -0.3252
H 1.8453 0.0251 2.1682
H -2.6543 -1.6731 -1.6926
H -0.3770 -0.4441 3.1336
H 1.7814 3.9712 -0.5651
C 0.4694 0.7311 -0.7643
H -2.0437 -0.0121 -0.0488
H 1.2946 -3.7046 2.1574
C -1.1816 -3.0468 2.2166
C 0.2920 2.7765 -3.2460
H 1.5037 -1.0444 -0.0953
H -2.6130 -1.4262 0.7861
H 2.0647 2.3501 1.7096
H -0.8532 -4.0406 2.5153
C -1.7922 -1.0491 0.1755

CN(C)[C@@]1(CCO)C[C@@H]2C[C@H](CNc3nnsn3)C[C@H]21, C13H23N5OS:

Rotational constants (GHz): 0.526, 0.224, 0.201

43
CN(C)[C@@]1(CCO)C[C@@H]2C[C@H](CNc3nnsn3)C[C@H]21 C13H23N5OS
C -2.0270 1.2339 0.8865
H -3.7585 -0.8831 1.3809
H 2.3024 -0.4130 1.0280
N -2.3731 -1.3540 3.3533
H -1.2938 -2.2336 0.4278
C -1.5495 -1.8252 2.3461
O 0.8816 -2.4155 -0.0032
C 0.7637 1.7337 0.7505
H 2.3726 0.0780 -2.9151
S -0.2283 -1.9237 4.3049
H 2.6887 2.9873 -2.4294
H 0.5966 0.0728 -2.8693
H -0.2479 -0.4045 0.5276
H -2.7208 2.0635 1.0149
H -1.4824 -1.1997 -1.4794
H -3.6407 -1.7202 -0.1628
H 3.2253 -0.0195 -0.3979
N -2.0111 -1.9508 1.0830
H -1.5680 0.4710 -2.0537
C 1.1940 0.7490 -0.4129
N -1.7668 -1.3517 4.4912
H 0.9913 -2.4157 0.9554
C -2.6019 0.1670 -0.1283
N 1.4607 1.5180 -1.6257
C 1.9728 -1.7332 -0.6123
H -3.4658 0.5875 -0.6455
C 2.2326 -0.3298 -0.0609
C -3.0880 -1.1156 0.5567
C -0.2789 0.2687 -0.3285
H 0.9115 1.2592 1.7211
H 3.5907 1.7189 -1.5961
C 1.4762 0.7114 -2.8333
N -0.3171 -2.1723 2.7025
H 2.8850 -2.3266 -0.5002
H -0.8397 2.3058 -0.5689
H 1.7323 -1.7006 -1.6722
C -0.6957 1.5930 0.2445
H 2.6858 2.9270 -0.6670
C 2.6697 2.3199 -1.5682
H -1.8766 0.7776 1.8667
H 1.2018 2.7283 0.7562
C -1.4647 -0.1536 -1.1662
H 1.4613 1.3709 -3.7012

N#Cc1cc(C2CC2)ccc1CN, C11H12N2:

Rotational constants (GHz): 1.553, 0.492, 0.398

25
N#Cc1cc(C2CC2)ccc1CN C11H12N2
H -2.3899 2.3077 -0.5237
C 0.1181 0.2992 1.8872
C -0.1794 -0.3042 -0.8002
C -1.6374 1.7793 -2.5292
H 1.7300 -2.5618 2.0759
H 3.4513 -0.2094 1.9308
C -2.7271 0.8347 -2.1326
H -1.9169 2.7468 -2.9162
H 1.6829 -1.2624 3.2508
H 0.2210 0.5428 2.9368
C -0.9376 0.7319 -0.2562
C 1.8794 -1.4894 2.2031
C 0.8841 -0.7321 1.3568
C 0.7142 -1.0194 -0.0057
H 3.5414 -1.5501 1.0106
C -0.7732 1.0188 1.0985
C -1.8995 1.5131 -1.0680
H -2.5599 -0.2226 -2.2762
N 2.1340 -2.9135 -1.0670
H -0.7326 1.3647 -2.9482
H -0.2731 -0.5699 -1.8446
C 1.4886 -2.0707 -0.6022
H -3.7503 1.1557 -2.2493
H -1.3529 1.8180 1.5417
N 3.2848 -1.2072 1.9270

Br[C@@H](CCCc1ccccc1)c1ccncc1, C15H16BrN:

Rotational constants (GHz): 0.426, 0.299, 0.236

33
Br[C@@H](CCCc1ccccc1)c1ccncc1 C15H16BrN
H 0.7869 3.1084 -0.1696
H 2.1858 -2.9367 1.7717
C -0.9437 0.4528 1.1787
H -1.3727 -3.2785 -2.6386
H 0.8959 2.1122 -2.3458
C 1.9770 -0.2053 3.5030
C 0.8869 0.4326 2.9297
C -1.0882 -2.2496 -2.4690
C -0.7181 1.8960 0.7460
H -1.6476 2.2776 0.3194
C 0.6998 -1.4188 1.4473
C -0.3521 0.4186 -2.0196
H 1.6515 -0.3399 -1.8880
N 2.4459 -1.3916 3.0998
H 0.5536 1.3847 3.3187
H 1.2699 1.4393 0.0192
C 0.4288 2.0810 -0.2541
H -0.5216 2.4905 1.6389
Br -2.4907 0.4127 2.3980
C 0.2254 -0.1825 1.8689
C 0.2486 -1.9148 -2.2725
H 1.0082 -2.6841 -2.2939
C -2.0548 -1.2503 -2.4544
C 0.6106 -0.5918 -2.0489
H -2.4428 0.8476 -2.2263
C 0.0457 1.8377 -1.7181
C 1.8021 -1.9752 2.0884
H -3.0948 -1.4993 -2.6123
H 0.2239 -1.9397 0.6274
C -1.6856 0.0737 -2.2367
H -0.7752 2.5062 -1.9854
H 2.5020 0.2553 4.3299
H -1.2603 -0.1689 0.3480

C#C[C@@]1(NO)C[C@@H]2CN(C(=O)OC)CCC[C@@]2(C=O)C[C@@H]1O, C15H22N2O5:

Rotational constants (GHz): 0.525, 0.198, 0.168

44
C#C[C@@]1(NO)C[C@@H]2CN(C(=O)OC)CCC[C@@]2(C=O)C[C@@H]1O C15H22N2O5
O -1.0125 -3.5607 -3.5822
H -1.2622 -3.9312 -1.6895
C 2.0436 -2.6293 -2.1380
H -0.5754 -0.9333 -3.6669
H 0.8135 0.3971 -2.1676
H -1.3989 -0.5734 1.9845
C 1.5740 0.6044 2.6020
H 0.9062 -0.6689 0.0218
C 0.8739 -2.3657 -2.0160
H 0.1446 -1.4316 2.1319
H -0.3207 2.4155 3.2443
C -0.1697 -0.5720 0.2041
H 0.1734 2.6561 -0.9716
O 2.0095 1.8143 3.0262
C -0.8549 -1.8217 -0.3449
O -2.3159 -0.5904 -2.6044
N 0.2412 0.6166 2.3610
H -1.8086 -3.4645 -4.1100
H 4.0019 1.5528 2.5004
H 3.6078 2.8618 3.6498
H 1.2165 1.6447 -0.0016
O -2.8338 0.6111 0.3939
H -2.7105 -1.4689 -2.5312
C -0.5459 -2.0418 -1.8297
C -0.5380 1.8426 2.3467
N -1.4323 -3.1254 -2.2832
H -0.6090 1.3173 -2.6456
C -0.3433 -0.5483 1.7235
O 2.3026 -0.3575 2.4685
C -2.0808 1.0244 -0.4564
C -0.3049 2.7094 1.1023
C -0.2714 0.4600 -2.0589
H -2.4297 1.7669 -1.1980
C -0.6077 0.6860 -0.5739
C 3.3986 1.8386 3.3579
C 0.1758 1.9508 -0.1370
H 3.6061 1.1578 4.1793
H -1.5798 1.5326 2.3911
H 0.4445 3.4693 1.3251
C -0.9128 -0.7844 -2.6376
H -1.9353 -1.7344 -0.2201
H -0.5192 -2.6970 0.2164
H 3.0720 -2.8708 -2.2462
H -1.2328 3.2410 0.8795

C#C[C@@]1(NO)C[C@H]2CN(C(=O)OC)CCC[C@@]2(C=O)C[C@@H]1O, C15H22N2O5:

Rotational constants (GHz): 0.475, 0.201, 0.175

44
C#C[C@@]1(NO)C[C@H]2CN(C(=O)OC)CCC[C@@]2(C=O)C[C@@H]1O C15H22N2O5
H 1.1220 0.0083 3.1343
H 0.2169 1.0875 -1.7326
H 5.1750 -1.4552 -2.8843
H 0.5520 -1.1816 -0.3623
N -3.8235 -0.4203 -0.7137
C -0.1444 -0.2544 1.4199
C 2.4713 -0.0944 1.4530
H -2.3084 3.7375 -1.4746
O 0.0291 -2.6706 1.4070
N 2.0551 0.6635 -0.8944
C 2.4102 -0.1185 -1.9498
C -1.3144 0.6099 1.9021
H -1.6831 -1.6803 -0.4762
H 0.4956 1.8028 -0.1527
C 4.1238 -1.2450 -3.0476
C 0.6252 0.8962 -0.7449
H 2.8300 1.8485 0.6127
H 3.9128 0.6027 0.0038
H -0.6022 -1.6934 3.0467
C -1.4364 -0.6475 -0.7246
H -3.7510 -0.5038 -1.7231
C -2.3840 2.7428 -1.1101
C -2.6460 0.2026 1.3097
H -1.3847 0.5556 2.9917
H 1.0695 1.4007 2.0919
H 3.9828 -0.6928 -3.9728
H 3.5504 -2.1667 -3.0927
C -2.5928 0.2274 -0.2288
H -1.1200 1.6539 1.6463
O -4.9303 0.4688 -0.5183
H -3.5057 -1.5044 1.0840
H -3.4272 0.8958 1.6333
H 3.2502 -0.0125 2.2136
H -1.3615 -0.5761 -1.8115
C -0.2756 -1.6601 1.9912
O 1.6507 -0.4648 -2.8318
C 2.8864 0.8055 0.2884
O -2.9364 -1.1094 1.7567
H -5.5449 -0.0623 -0.0070
C 1.1371 0.3092 2.0822
O 3.7177 -0.4564 -1.9271
C -2.4746 1.6106 -0.7067
H 2.4534 -1.1384 1.1320
C -0.0703 -0.3210 -0.1127